# Reaction enthalpies from bond strengths, calculated (isolated molecules, 298.15 K, bond dissociation enthalpies in kJ/mol, ±3 kJ/mol)

FC(F)(F)c1ccc2cc(C(F)(F)F)oc2c1 + [H][H] -> FC(F)F + FC(F)(F)c1cc2ccccc2o1; broken C-C in FC(F)(F)c1ccc2cc(C(F)(F)F)oc2c1 460.8, H-H in [H][H] 435.4; formed C-H in FC(F)F 446.1, C-H in FC(F)(F)c1cc2ccccc2o1 473.9; ΔH 896.2 - 920.0 = -23.8 kJ/mol

FC(F)(F)c1ccc2ccoc2c1 + N -> Nc1ccc2ccoc2c1 + FC(F)F; broken C-C in FC(F)(F)c1ccc2ccoc2c1 464.0, N-H in N 448.6; formed C-N in Nc1ccc2ccoc2c1 433.8, C-H in FC(F)F 446.1; ΔH 912.6 - 879.9 = 32.7 kJ/mol